## Conformers (calculated, gas phase, atoms numbered as in the SMILES, hydrogens last, ±0.1 kcal/mol)

### N#CCOCC=O

{"conformer": "1", "shape": "C2-C3-O4-C5 62°; C3-O4-C5-C6 70°; O4-C5-C6-O7 -4°", "delta_e_kcal_per_mol": 0.00}
{"conformer": "2", "shape": "C2-C3-O4-C5 65°; C3-O4-C5-C6 179°; O4-C5-C6-O7 -170°", "delta_e_kcal_per_mol": 0.93}
{"conformer": "3", "shape": "C2-C3-O4-C5 68°; C3-O4-C5-C6 76°; O4-C5-C6-O7 -163°", "delta_e_kcal_per_mol": 1.80}
{"conformer": "4", "shape": "C2-C3-O4-C5 -169°; C3-O4-C5-C6 -70°; O4-C5-C6-O7 5°", "delta_e_kcal_per_mol": 2.10}

12
N#CCOCC=O conformer 1, 0.00 kcal/mol
N 2.4594 -1.5463 0.5004
C 1.5206 -0.9941 0.8876
C 0.3093 -0.2746 1.3269
O 0.1441 0.9386 0.6296
C -0.0346 0.7871 -0.7529
C -1.3538 0.1731 -1.1534
O -2.1809 -0.2330 -0.3776
H -0.5539 -0.9290 1.2078
H 0.4132 -0.0154 2.3766
H 0.7696 0.1945 -1.2098
H 0.0188 1.7853 -1.1896
H -1.5119 0.1138 -2.2457

12
N#CCOCC=O conformer 2, 0.93 kcal/mol
N -0.5734 -0.6404 -2.9338
C 0.1694 -0.2569 -2.1358
C 1.0939 0.2184 -1.0876
O 0.4125 0.7175 0.0306
C -0.3236 -0.2772 0.7144
C -0.9853 0.3798 1.9002
O -1.5365 -0.2509 2.7642
H 1.7567 -0.6083 -0.8166
H 1.6931 1.0315 -1.4881
H 0.3258 -1.0849 1.0652
H -1.0988 -0.7096 0.0729
H -0.9336 1.4809 1.9145

12
N#CCOCC=O conformer 3, 1.80 kcal/mol
N 1.5400 -2.3741 -1.1294
C 0.5676 -1.8404 -0.8048
C -0.6531 -1.1292 -0.3788
O -0.4831 -0.4890 0.8601
C 0.4272 0.5920 0.7996
C -0.1917 1.8080 0.1424
O 0.4571 2.7261 -0.2870
H -1.4585 -1.8484 -0.2585
H -0.9311 -0.4277 -1.1713
H 1.3560 0.3242 0.2898
H 0.6668 0.8510 1.8305
H -1.2973 1.8076 0.1076

12
N#CCOCC=O conformer 4, 2.10 kcal/mol
N -2.4515 2.3566 -1.3777
C -1.6553 1.5612 -1.1186
C -0.6438 0.5413 -0.8326
O -0.2241 0.7006 0.5063
C 0.9132 -0.0520 0.8132
C 0.6985 -1.5456 0.8628
O -0.3357 -2.0953 0.5838
H -1.0742 -0.4461 -0.9992
H 0.1947 0.6844 -1.5219
H 1.2532 0.2714 1.7980
H 1.7354 0.1433 0.1093
H 1.5897 -2.1199 1.1765

### C#CON[C@@](C)(CO)[C@@](C)(CN)c1nc(N)n[nH]1

{"conformer": "1", "shape": "C2-O3-N4-C5 114°; O3-N4-C5-C6 -47°; N4-C5-C7-O8 45°; C5-C7-O8-H26 67°; N4-C5-C9-C10 -174°; hydrogen bond N4-H···O8 2.15 Å; hydrogen bond O8-H···N12 1.80 Å", "delta_e_kcal_per_mol": 0.00}
{"conformer": "2", "shape": "C2-O3-N4-C5 118°; O3-N4-C5-C6 -62°; N4-C5-C7-O8 79°; C5-C7-O8-H26 -47°; N4-C5-C9-C10 66°; hydrogen bond N4-H···N14 1.98 Å; hydrogen bond O8-H···N14 2.12 Å; hydrogen bond N18-H···N12 2.08 Å", "delta_e_kcal_per_mol": 2.25}
{"conformer": "3", "shape": "C2-O3-N4-C5 129°; O3-N4-C5-C6 -163°; N4-C5-C7-O8 84°; C5-C7-O8-H26 -65°; N4-C5-C9-C10 -173°; hydrogen bond N4-H···N14 2.13 Å; hydrogen bond O8-H···O3 2.16 Å", "delta_e_kcal_per_mol": 3.97}
{"conformer": "4", "shape": "C2-O3-N4-C5 115°; O3-N4-C5-C6 -172°; N4-C5-C7-O8 -54°; C5-C7-O8-H26 68°; N4-C5-C9-C10 -50°; hydrogen bond N4-H···N12 2.10 Å", "delta_e_kcal_per_mol": 4.01}
{"conformer": "5", "shape": "C2-O3-N4-C5 122°; O3-N4-C5-C6 -64°; N4-C5-C7-O8 171°; C5-C7-O8-H26 -83°; N4-C5-C9-C10 42°; hydrogen bond O8-H···N14 2.00 Å", "delta_e_kcal_per_mol": 5.66}

### O=C(NNc1nnno1)O[C@@H]1CCNC1

{"conformer": "1", "shape": "O1-C2-N3-N4 -161°; C2-N3-N4-C5 51°; N3-N4-C5-N6 19°; O1-C2-O10-C11 10°; C2-O10-C11-C12 -176°", "delta_e_kcal_per_mol": 0.00}
{"conformer": "2", "shape": "O1-C2-N3-N4 19°; C2-N3-N4-C5 58°; N3-N4-C5-N6 21°; O1-C2-O10-C11 0°; C2-O10-C11-C12 -173°", "delta_e_kcal_per_mol": 0.41}
{"conformer": "3", "shape": "O1-C2-N3-N4 16°; C2-N3-N4-C5 54°; N3-N4-C5-N6 -159°; O1-C2-O10-C11 1°; C2-O10-C11-C12 -168°", "delta_e_kcal_per_mol": 0.77}
{"conformer": "4", "shape": "O1-C2-N3-N4 -15°; C2-N3-N4-C5 -54°; N3-N4-C5-N6 159°; O1-C2-O10-C11 -1°; C2-O10-C11-C12 -77°", "delta_e_kcal_per_mol": 0.85}
{"conformer": "5", "shape": "O1-C2-N3-N4 -15°; C2-N3-N4-C5 -53°; N3-N4-C5-N6 158°; O1-C2-O10-C11 0°; C2-O10-C11-C12 -80°", "delta_e_kcal_per_mol": 1.39}

### CS[C@@H]1CC[C@@]23CCC[C@@H](C=O)C[C@@H]2[C@](O)(P(C)C)CN[C@@H]3N1

{"conformer": "1", "shape": "C1-S2-C3-C4 62°; C9-C10-C11-O12 -4°; C14-C15-O16-H43 174°; C14-C15-P17-C18 -170°; S2 on C3 equatorial; C7 on C6 axial; C14 on C6 equatorial; N21 on C22 equatorial; C5 on C6 equatorial; C7 on C6 axial; C13 on C14 equatorial; O16 on C15 equatorial; P17 on C15 axial; N23 on C22 equatorial", "delta_e_kcal_per_mol": 0.00}
{"conformer": "2", "shape": "C1-S2-C3-C4 -172°; C9-C10-C11-O12 128°; C14-C15-O16-H43 177°; C14-C15-P17-C18 -172°; S2 on C3 equatorial; C7 on C6 axial; C14 on C6 equatorial; N21 on C22 equatorial; C5 on C6 equatorial; C7 on C6 axial; C13 on C14 equatorial; O16 on C15 equatorial; P17 on C15 axial; N23 on C22 equatorial", "delta_e_kcal_per_mol": 0.64}
{"conformer": "3", "shape": "C1-S2-C3-C4 62°; C9-C10-C11-O12 0°; C14-C15-O16-H43 -63°; C14-C15-P17-C18 -102°; S2 on C3 equatorial; C7 on C6 axial; C14 on C6 equatorial; N21 on C22 equatorial; C5 on C6 equatorial; C7 on C6 axial; C13 on C14 equatorial; O16 on C15 equatorial; P17 on C15 axial; N23 on C22 equatorial", "delta_e_kcal_per_mol": 1.16}
{"conformer": "4", "shape": "C1-S2-C3-C4 -171°; C9-C10-C11-O12 -3°; C14-C15-O16-H43 175°; C14-C15-P17-C18 -171°; S2 on C3 equatorial; C7 on C6 axial; C14 on C6 equatorial; N21 on C22 equatorial; C5 on C6 equatorial; C7 on C6 axial; C13 on C14 equatorial; O16 on C15 equatorial; P17 on C15 axial; N23 on C22 equatorial", "delta_e_kcal_per_mol": 1.59}
{"conformer": "5", "shape": "C1-S2-C3-C4 -78°; C9-C10-C11-O12 123°; C14-C15-O16-H43 42°; C14-C15-P17-C18 -106°; S2 on C3 equatorial; C7 on C6 axial; C14 on C6 equatorial; N21 on C22 equatorial; C5 on C6 equatorial; C7 on C6 axial; C13 on C14 equatorial; O16 on C15 equatorial; P17 on C15 axial; N23 on C22 equatorial", "delta_e_kcal_per_mol": 1.81}